Reaction thermochemistry, computed (isolated molecules, 298.15 K, ±0.6 to 1.2 kcal/mol)

reaction	reaction enthalpy (kcal/mol)	ΔG (kcal/mol)
NCC(CCCO)Cc1ccccc1 → C=CCC(CN)Cc1ccccc1 + O	9.1	-3.6
NCc1cccc(C=CCc2ccccc2)c1 + C → C=CCc1ccccc1 + Cc1cccc(CN)c1	7.2	3.7
C=CC=C(C(=O)C(F)(F)F)C1CCC1 + NO → C=CC=C(C(=NO)C(F)(F)F)C1CCC1 + O	-9.5	-8.1
OCCc1cc(CCc2ccnc(Sc3cccnc3)n2)ncn1 + ClCl → OCCc1cc(CCc2ccnc(Sc3cccnc3)n2)nc(Cl)n1 + Cl	-32.0	-31.4
C=CCOCC=CSC + O → CSC=CCOCCCO	-10.7	0.9
CC(C)c1cccnc1-c1ccccc1 + O[N+](=O)[O-] → CC(C)c1c([N+](=O)[O-])ccnc1-c1ccccc1 + O	-23.1	-21.5